## Electron affinities of radicals (computed, isolated molecules, 298.15 K, from a machine-learned potential, ±1.9 kJ/mol)

| radical | anion | electron affinity (kJ/mol) |
| --- | --- | --- |
| CC(=O)[CH]N=C=O | CC(=O)[CH-]N=C=O | 194.2 |
| [CH2]C(=O)CCN=C=O | [CH2-]C(=O)CCN=C=O | 214.6 |
| CC(=O)[CH]CN=C=O | CC(=O)[CH-]CN=C=O | 222.5 |